Tautomeric equilibria, calculated (gas phase, 298.15 K, machine-learned potential, ±1.7 kJ/mol):

tautomer A	tautomer B	ΔH (A to B) (kJ/mol)	ΔG (A to B) (kJ/mol)
CC(C)CC(S)=C1CO1	CC(C)CC(=S)C1CO1	-38.7	-34.8
CC(C)C=C(S)C1CO1	CC(C)CC(=S)C1CO1	-4.5	-0.7